## Enthalpies of isomers, computed (gas phase, 298.15 K, ±0.02 eV)

### C8H13NO2S

{"isomer": "CO[C@@]1(C(N)=O)CS[C@H]2C[C@H]2C1", "enthalpy_above_the_lowest_of_these_ev": 0.000}
{"isomer": "CCOc1cc(S)[nH]c1CCO", "enthalpy_above_the_lowest_of_these_ev": 0.027}

### C9H7ClO2

{"isomer": "CC(=O)C(=O)c1ccc(Cl)cc1", "enthalpy_above_the_lowest_of_these_ev": 0.464}
{"isomer": "O=C=C(Cl)COc1ccccc1", "enthalpy_above_the_lowest_of_these_ev": 1.941}
{"isomer": "O=CCC(=O)c1ccc(Cl)cc1", "enthalpy_above_the_lowest_of_these_ev": 0.586}
{"isomer": "O=C[C@@H]1O[C@H]1c1ccc(Cl)cc1", "enthalpy_above_the_lowest_of_these_ev": 1.693}
{"isomer": "O=C=C(CCl)Oc1ccccc1", "enthalpy_above_the_lowest_of_these_ev": 2.002}
{"isomer": "O=C1OC[C@@H]1c1ccc(Cl)cc1", "enthalpy_above_the_lowest_of_these_ev": 0.639}
{"isomer": "O=C(Cl)C(=O)Cc1ccccc1", "enthalpy_above_the_lowest_of_these_ev": 0.456}
{"isomer": "O=C(CCl)C(=O)c1ccccc1", "enthalpy_above_the_lowest_of_these_ev": 0.678}
{"isomer": "C=C/C=C(\\Cl)C(=O)c1ccco1", "enthalpy_above_the_lowest_of_these_ev": 2.088}
{"isomer": "O=C(c1ccc(Cl)cc1)[C@@H]1CO1", "enthalpy_above_the_lowest_of_these_ev": 1.624}
{"isomer": "O=C(Cl)CC(=O)c1ccccc1", "enthalpy_above_the_lowest_of_these_ev": 0.166}
{"isomer": "O=C(O)/C=C/c1ccc(Cl)cc1", "enthalpy_above_the_lowest_of_these_ev": 0.000}

### C5H12N2OS

{"isomer": "N[C@@]1(NO)CCCCS1", "enthalpy_above_the_lowest_of_these_ev": 0.865}
{"isomer": "CN[C@@H]1C[C@@H](O)SCN1", "enthalpy_above_the_lowest_of_these_ev": 0.028}
{"isomer": "CS[C@@]1(N)NCO[C@@H]1C", "enthalpy_above_the_lowest_of_these_ev": 0.000}
{"isomer": "NNCS[C@@H]1CCCO1", "enthalpy_above_the_lowest_of_these_ev": 1.059}
{"isomer": "CO[C@@H]1NCSC[C@H]1N", "enthalpy_above_the_lowest_of_these_ev": 0.101}
{"isomer": "NN[C@]1(S)C[C@H](CO)C1", "enthalpy_above_the_lowest_of_these_ev": 1.378}